# Calculated geometry (isolated molecules, Å, at the energy minimum)

29
C9H16O3S
H -1.7518 0.2048 0.1347
H -2.9438 1.9367 -1.2369
H -2.1967 -0.3016 -2.3616
C -1.9621 2.3553 -1.4675
H 1.8442 0.2968 0.7747
H -0.2580 2.2300 2.6158
C -0.7669 0.5695 -0.1818
H -0.4957 -0.4869 -2.8053
C -1.0379 0.2673 2.6421
C 0.1864 -0.5866 -0.2331
H 3.0822 -1.7763 2.3231
C -0.9190 1.2484 -1.5463
C 1.4189 -0.5554 0.2629
C -1.2865 0.2397 -2.6289
O -0.3302 1.5702 0.7276
S 2.4801 -1.9328 0.0502
H -1.4770 0.7589 -3.5667
H -0.1461 -1.4875 -0.7349
H -1.7116 3.0842 -0.7009
H -1.1607 0.2834 3.7129
O 1.7921 -2.9259 -0.7230
H -2.0358 2.8717 -2.4237
C 2.6668 -2.5568 1.6916
H 0.0540 1.6870 -1.7830
H -1.3149 -0.6298 2.1116
H 3.3612 -3.3908 1.6164
O 3.7557 -1.4382 -0.3766
C -0.5469 1.3560 2.0498
H 1.7002 -2.8913 2.0565
SMILES: C=CO[C@H](/C=C/S(C)(=O)=O)C(C)C

29
C9H16O3S
C -0.0811 -1.8432 0.6906
H 1.6558 -1.6104 -0.3937
H -2.7543 -2.9876 0.5111
C 0.8543 0.3935 -0.2024
C 0.4982 0.7344 -1.6508
C -2.8371 -1.9069 0.5870
H -3.7435 -1.6353 1.1248
H -0.1003 2.7684 -1.2490
H 3.6656 1.2531 1.2877
H -1.6345 0.6987 -1.3054
C 1.9145 0.8432 2.3976
O -1.5705 0.1409 1.5488
C 0.8090 -1.0889 0.0436
O 2.2050 0.8114 -0.0092
H 0.4122 2.4831 -2.9130
C 0.6212 2.2370 -1.8724
H 0.0555 -2.9138 0.7749
H 1.6172 2.5944 -1.6247
S -1.5019 -1.2923 1.5644
C 2.6214 0.9762 1.2757
H -1.1718 0.5741 -3.0040
H -0.9980 -0.8236 -1.9463
H -2.8134 -1.4336 -0.3903
H 0.8708 0.5733 2.4298
C -0.9095 0.2613 -1.9943
O -1.5161 -1.9945 2.8130
H 1.2191 0.2201 -2.2935
H 0.1928 0.9386 0.4674
H 2.4191 1.0285 3.3322
SMILES: C=CO[C@H](/C=C\S(C)(=O)=O)C(C)C

20
C5H12N2O
C 1.4197 -0.3829 -0.4385
H 2.0950 -0.9238 -1.1053
C -2.2681 -1.1378 0.4895
C -0.8567 -0.5948 0.6740
C 0.0263 -0.9896 -0.5039
H 2.3734 2.8168 -0.5713
N 2.4139 1.8370 -0.3529
H -1.4281 1.1412 1.5948
H -2.8966 -0.8838 1.3434
H -2.7198 -0.7084 -0.4059
N -0.7972 0.8555 0.8574
H 1.8305 -0.4599 0.5696
H 2.7955 1.5807 0.5379
H 0.0968 -2.0775 -0.5345
H -0.4293 -1.0373 1.5796
C 1.4409 1.0590 -0.9061
H -2.2642 -2.2236 0.3827
H -0.4445 -0.6681 -1.4354
H -1.0936 1.3237 0.0082
O 0.7060 1.4737 -1.7833
SMILES: C[C@H](N)CCC(N)=O

27
C9H15NO2
O -0.6069 1.8840 2.8792
H -0.6142 -2.2226 -0.6768
O -2.1785 -1.6992 1.4457
C 1.1980 -0.9461 -2.8009
H -0.3837 1.6574 -0.0075
H -3.0236 -0.0059 3.1413
C -1.1127 0.8080 2.6404
H 0.3291 -1.5871 -2.9450
C 0.8985 0.2129 -1.8583
H -1.6834 -0.8972 3.8047
H -1.5188 -0.8013 -1.1991
H -2.0937 0.7041 4.4917
H 1.2966 -0.8708 -0.0564
C 0.4709 -0.2940 -0.4864
H 1.5078 -0.5773 -3.7781
H 2.4117 1.4952 -2.7277
H 0.0605 0.7867 -2.2695
C 0.1114 0.8235 0.4978
H 2.9533 0.5970 -1.3115
C 2.1078 1.1342 -1.7459
N -0.8141 0.1810 1.4285
C -1.3698 -0.9849 0.9041
C -0.7809 -1.1679 -0.4789
H 1.9033 2.0019 -1.1196
C -2.0386 0.1069 3.5882
H 0.9611 1.2216 1.0437
H 2.0087 -1.5602 -2.4037
SMILES: CC(=O)N1C[C@H](C(C)C)CC1=O

28
C9H18O
C 1.4625 1.5009 -1.0279
H -0.3044 0.6164 1.6315
H 1.7614 -0.0930 0.3671
C -0.2525 -0.2098 -0.3620
O 1.7066 -0.8594 -1.5530
H -0.7453 -0.0019 -1.3205
H -0.9542 2.9112 0.9967
H 1.1685 -2.0030 1.2926
H -2.5032 -1.6264 -0.9513
H 2.6108 -0.6223 -1.7683
H -1.1293 2.4218 -0.6799
H 2.5328 1.6654 -1.1817
H -1.8617 0.6048 0.8262
C -2.0346 -1.9734 -0.0295
C -0.5692 2.2268 0.2393
C 0.9102 2.4922 -0.0108
H -0.0852 -2.2672 -0.8319
C -0.5369 -1.6836 -0.0284
H 0.9695 1.6409 -1.9937
H 1.0658 3.5141 -0.3582
C 1.2302 0.0658 -0.5808
C -0.7976 0.7815 0.6691
H -2.2148 -3.0451 0.0571
H -0.3330 -1.6085 2.1372
C 0.0883 -2.1435 1.2848
H -0.1055 -3.2052 1.4379
H 1.4587 2.3901 0.9301
H -2.5378 -1.4896 0.8084
SMILES: CC(C)[C@H]1CCCC[C@@H]1O